Calculated positions (Å) and forces (meV/Å, ±9), a distorted molecule. Atoms in the order of the SMILES, hydrogens last

Cc1ccc(CC(=O)C=O)cc1:

Energy above the relaxed shape: 5349 meV

C1: at (-1.111, 1.466, -3.081); force (1582, -223, 2135)
C2: at (-0.895, 0.855, -1.723); force (2779, -2596, -2564)
C3: at (-1.358, 1.290, -0.519); force (1442, -1662, 410)
C4: at (-1.029, 0.632, 0.640); force (1306, -4208, -167)
C5: at (-0.221, -0.751, 0.602); force (-3670, 7507, -1534)
C6: at (0.177, -1.225, 1.897); force (-6358, 2513, 1244)
C7: at (1.146, -0.516, 2.620); force (-937, 2898, 3578)
O8: at (0.877, 0.228, 3.586); force (840, -993, -1479)
C9: at (2.504, -0.714, 2.254); force (8328, -1621, -4815)
O10: at (2.974, -1.558, 1.287); force (-3223, 3962, 5091)
C11: at (0.147, -1.058, -0.696); force (4375, -5918, 7029)
C12: at (-0.070, -0.332, -1.740); force (-1244, 1261, -7183)
H13: at (-0.392, 1.395, -3.848); force (1137, -1047, -448)
H14: at (-1.212, 2.467, -2.996); force (-266, 3565, 664)
H15: at (-2.014, 1.211, -3.419); force (-3481, -1551, -1641)
H16: at (-1.893, 2.146, -0.421); force (-1659, 2437, 13)
H17: at (-1.551, 0.995, 1.499); force (349, -98, 931)
H18: at (0.447, -2.122, 1.881); force (3009, -7804, -905)
H19: at (-0.780, -1.437, 2.530); force (1394, 1286, -673)
H20: at (3.397, 0.041, 2.674); force (-2712, -1963, -609)
H21: at (0.950, -1.981, -0.476); force (-1992, 1998, -2034)
H22: at (0.287, -0.893, -2.823); force (-996, 2258, 2958)